**Reaction enthalpies from bond strengths, computed (gas phase, 298.15 K, bond dissociation enthalpies in kcal/mol, ±0.6 kcal/mol)**

CC(=O)Oc1cccc(C=CCCl)c1 + [H][H] → Cl + CC=Cc1cccc(OC(C)=O)c1: ΔH -16.7 kcal/mol
  broken: Cl-C in CC(=O)Oc1cccc(C=CCCl)c1 65.2, H-H in [H][H] 104.1
  formed: Cl-H in Cl 103.0, C-H in CC=Cc1cccc(OC(C)=O)c1 83.0

N#Cc1ccc(C2COCO2)cc1 + ClCl → Cl + N#Cc1ccc(C2COCO2)c(Cl)c1: ΔH -29.1 kcal/mol
  broken: H-C in N#Cc1ccc(C2COCO2)cc1 113.2, Cl-Cl in ClCl 57.8
  formed: H-Cl in Cl 103.0, C-Cl in N#Cc1ccc(C2COCO2)c(Cl)c1 97.1

CC(=O)Nc1ccc(N(C)C)cn1 + O → CC(=O)O + CN(C)c1ccc(N)nc1: ΔH 3.1 kcal/mol
  broken: C-N in CC(=O)Nc1ccc(N(C)C)cn1 82.5, O-H in O 118.6
  formed: C-O in CC(=O)O 109.3, N-H in CN(C)c1ccc(N)nc1 88.7